Conformers, computed (gas phase, atoms numbered as in the SMILES, hydrogens last, machine-learned potential, ±0.004 eV)

CC(=O)NCC[C@H](C)N:

conformer: shape | ΔE (eV)
1: C1-C2-N4-C5 178°; C2-N4-C5-C6 -97°; N4-C5-C6-C7 64°; C5-C6-C7-C8 179°; C6-C7-N9-H22 165°; hydrogen bond N9-H···O3 2.15 Å | 0.000
2: C1-C2-N4-C5 178°; C2-N4-C5-C6 164°; N4-C5-C6-C7 58°; C5-C6-C7-C8 48°; C6-C7-N9-H22 178°; hydrogen bond N4-H···N9 2.09 Å | 0.036
3: C1-C2-N4-C5 -174°; C2-N4-C5-C6 78°; N4-C5-C6-C7 48°; C5-C6-C7-C8 174°; C6-C7-N9-H22 179° | 0.065
4: C1-C2-N4-C5 177°; C2-N4-C5-C6 -77°; N4-C5-C6-C7 178°; C5-C6-C7-C8 -172°; C6-C7-N9-H22 -174° | 0.108
5: C1-C2-N4-C5 177°; C2-N4-C5-C6 -79°; N4-C5-C6-C7 -61°; C5-C6-C7-C8 -64°; C6-C7-N9-H22 -176° | 0.144

CC(=O)NCC[C@H](C)N(C)C:

1: C1-C2-N4-C5 -175°; C2-N4-C5-C6 -158°; N4-C5-C6-C7 -64°; C5-C6-C7-C8 -164°; C6-C7-N9-C10 -159°; hydrogen bond N4-H···N9 2.07 Å | 0.000
2: C1-C2-N4-C5 177°; C2-N4-C5-C6 -76°; N4-C5-C6-C7 176°; C5-C6-C7-C8 -176°; C6-C7-N9-C10 -161° | 0.082
3: C1-C2-N4-C5 -19°; C2-N4-C5-C6 -89°; N4-C5-C6-C7 -74°; C5-C6-C7-C8 -177°; C6-C7-N9-C10 -162°; hydrogen bond N4-H···N9 2.26 Å | 0.124
4: C1-C2-N4-C5 11°; C2-N4-C5-C6 -163°; N4-C5-C6-C7 -67°; C5-C6-C7-C8 -166°; C6-C7-N9-C10 -158°; hydrogen bond N4-H···N9 2.08 Å | 0.132
5: C1-C2-N4-C5 176°; C2-N4-C5-C6 164°; N4-C5-C6-C7 173°; C5-C6-C7-C8 -179°; C6-C7-N9-C10 -163° | 0.141

CC(=O)NCC[C@H](C)OC(C)=O:

1: C1-C2-N4-C5 -179°; C2-N4-C5-C6 85°; N4-C5-C6-C7 60°; C5-C6-C7-C8 -180°; C6-C7-O9-C10 -99°; hydrogen bond N4-H···O12 2.14 Å | 0.000
2: C1-C2-N4-C5 -175°; C2-N4-C5-C6 79°; N4-C5-C6-C7 60°; C5-C6-C7-C8 -179°; C6-C7-O9-C10 -99°; hydrogen bond N4-H···O12 2.15 Å | 0.022
3: C1-C2-N4-C5 -172°; C2-N4-C5-C6 96°; N4-C5-C6-C7 -63°; C5-C6-C7-C8 -74°; C6-C7-O9-C10 -81° | 0.114
4: C1-C2-N4-C5 176°; C2-N4-C5-C6 -82°; N4-C5-C6-C7 178°; C5-C6-C7-C8 -74°; C6-C7-O9-C10 -80° | 0.176
5: C1-C2-N4-C5 178°; C2-N4-C5-C6 -75°; N4-C5-C6-C7 179°; C5-C6-C7-C8 -175°; C6-C7-O9-C10 -102° | 0.177

CC(=O)NCC[C@H](C)[N+](=O)[O-]:

1: C1-C2-N4-C5 -179°; C2-N4-C5-C6 78°; N4-C5-C6-C7 54°; C5-C6-C7-C8 174°; C6-C7-N9-O10 -100° | 0.000
2: C1-C2-N4-C5 175°; C2-N4-C5-C6 -74°; N4-C5-C6-C7 -73°; C5-C6-C7-C8 -179°; C6-C7-N9-O10 -104° | 0.033
3: C1-C2-N4-C5 -176°; C2-N4-C5-C6 102°; N4-C5-C6-C7 -50°; C5-C6-C7-C8 -166°; C6-C7-N9-O10 39° | 0.049
4: C1-C2-N4-C5 179°; C2-N4-C5-C6 -75°; N4-C5-C6-C7 176°; C5-C6-C7-C8 179°; C6-C7-N9-O10 -121° | 0.065
5: C1-C2-N4-C5 -175°; C2-N4-C5-C6 75°; N4-C5-C6-C7 75°; C5-C6-C7-C8 66°; C6-C7-N9-O10 -79° | 0.076

CC(=O)O[C@H](C)CCC(C)C:

1: C1-C2-O4-C5 -180°; C2-O4-C5-C6 -84°; O4-C5-C7-C8 -57°; C5-C7-C8-C9 -56°; C7-C8-C9-C10 -58° | 0.000
2: C1-C2-O4-C5 -179°; C2-O4-C5-C6 -155°; O4-C5-C7-C8 -176°; C5-C7-C8-C9 171°; C7-C8-C9-C10 62° | 0.019
3: C1-C2-O4-C5 179°; C2-O4-C5-C6 -82°; O4-C5-C7-C8 -175°; C5-C7-C8-C9 171°; C7-C8-C9-C10 -175° | 0.024
4: C1-C2-O4-C5 178°; C2-O4-C5-C6 -81°; O4-C5-C7-C8 63°; C5-C7-C8-C9 -172°; C7-C8-C9-C10 174° | 0.037
5: C1-C2-O4-C5 -178°; C2-O4-C5-C6 -84°; O4-C5-C7-C8 -77°; C5-C7-C8-C9 65°; C7-C8-C9-C10 58° | 0.040

CC(=O)O[C@H](C)CCC(F)(F)F:

1: C1-C2-O4-C5 179°; C2-O4-C5-C6 -82°; O4-C5-C7-C8 -62°; C5-C7-C8-C9 -178°; C7-C8-C9-F10 180° | 0.000
2: C1-C2-O4-C5 179°; C2-O4-C5-C6 -81°; O4-C5-C7-C8 61°; C5-C7-C8-C9 -177°; C7-C8-C9-F10 180° | 0.034
3: C1-C2-O4-C5 -177°; C2-O4-C5-C6 -83°; O4-C5-C7-C8 -53°; C5-C7-C8-C9 -62°; C7-C8-C9-F10 -49° | 0.038
4: C1-C2-O4-C5 180°; C2-O4-C5-C6 -153°; O4-C5-C7-C8 61°; C5-C7-C8-C9 -173°; C7-C8-C9-F10 -179° | 0.038
5: C1-C2-O4-C5 -179°; C2-O4-C5-C6 -156°; O4-C5-C7-C8 -175°; C5-C7-C8-C9 178°; C7-C8-C9-F10 -60° | 0.047